Calculated isomers of C8H11N (gas phase, 298.15 K, ±0.008 eV):

isomer,ΔH relative to the lowest isomer listed (eV)
C#CCN(C)/C=C\C=C,0.202
C#CCN(C)/C=C/C=C,0.000